**Calculated geometry and vibrations of C=C[C@@H](CC#N)N/C=C\COC, C9H14N2O (gas phase, Å, at the energy minimum)**

Vibrational wavenumbers, cm⁻¹: 34, 66, 70, 77, 98, 118, 146, 165, 207, 225, 296, 339, 348, 374, 402, 414, 464, 543, 573, 690, 699, 752, 766, 892, 906, 940, 948, 954, 959, 966, 1021, 1041, 1074, 1123, 1134, 1175, 1189, 1190, 1226, 1243, 1295, 1298, 1312, 1323, 1357, 1368, 1389, 1427, 1462, 1470, 1475, 1496, 1499, 1516, 1523, 1695, 1714, 2295, 2977, 3003, 3009, 3064, 3066, 3068, 3125, 3144, 3151, 3158, 3175, 3201, 3241, 3498
Zero-point energy: 138.2 kcal/mol
Entropy at 298.15 K (vibrations below 60 cm^-1 counted as 60): 487.2 J/(mol K)
Rotational constants (GHz): 1.138, 0.681, 0.463

26
C=C[C@@H](CC#N)N/C=C\COC
C 0.81 2.75 -0.72
C 0.00 -1.78 -1.72
H 1.27 -1.31 -0.06
H 0.18 -4.21 1.91
C -0.62 1.57 1.65
H -0.48 1.88 2.68
C -0.40 0.29 1.34
H 1.39 2.10 -0.06
H -1.33 -2.84 0.55
N -0.58 -0.28 0.09
N 0.95 0.16 -3.19
H -2.18 2.56 0.55
H 0.51 -2.71 -1.97
H 1.61 -3.15 1.41
H -0.85 3.61 1.04
H -0.60 0.43 -0.64
H 1.11 2.59 -1.75
H -1.06 -1.91 -1.93
C 0.52 -0.71 -2.56
C 0.20 -1.47 -0.23
C -1.09 2.61 0.67
C -0.26 -2.63 0.59
O -0.57 2.45 -0.64
H 0.99 3.79 -0.44
C 0.55 -3.37 1.34
H -0.08 -0.41 2.11